# Electron affinities of radicals, computed (gas phase, 298.15 K, from a machine-learned potential, ±0.5 kcal/mol)

radical: anion; electron affinity (kcal/mol)
CC(C)(C[NH])C1CCCNCC1: CC(C)(C[NH-])C1CCCNCC1; 21.4
CC(C)(CN)C1CCC[N]CC1: CC(C)(CN)C1CCC[N-]CC1; 21.6
[CH2]C(=O)NC1CCN(CC)C1: [CH2-]C(=O)NC1CCN(CC)C1; 35.8
O=C([CH]C1CCC1)c1ccco1: O=C([CH-]C1CCC1)c1ccco1; 46.3
[CH2]C(=O)OC=COCC=C: C=CCOC=COC([CH2-])=O; 48.2
[CH2]C(=O)C1CCCCC1Br: [CH2-]C(=O)C1CCCCC1Br; 49.3
[O]N=Cc1ccccc1C(Cl)=NO: [O-]N=Cc1ccccc1C(Cl)=NO; 50.0
N#C[C](F)NC(=O)c1ccccc1: N#C[C-](F)NC(=O)c1ccccc1; 50.7
[O]N=C(Cl)c1ccccc1C=NO: [O-]N=C(Cl)c1ccccc1C=NO; 59.6
Cc1ccc(C[C](C(=O)O)S(C)=O)cc1: Cc1ccc(C[C-](C(=O)O)S(C)=O)cc1; 60.6
[CH2]S(=O)C(Cc1ccc(C)cc1)C(=O)O: [CH2-]S(=O)C(Cc1ccc(C)cc1)C(=O)O; 62.6
CCN1CCC([N]C(C)=O)C1: CCN1CCC([N-]C(C)=O)C1; 63.9
O=P(O)(O)OCC=CC[S]: O=P(O)(O)OCC=CC[S-]; 72.9
Nc1ccc(C(Br)CB([O])O)cc1: Nc1ccc(C(Br)CB([O-])O)cc1; 79.9
N#CC(F)[N]C(=O)c1ccccc1: N#CC(F)[N-]C(=O)c1ccccc1; 92.7
Cc1ccc(CC(C([O])=O)S(C)=O)cc1: Cc1ccc(CC(C(=O)[O-])S(C)=O)cc1; 96.3
[O]P(=O)(O)OCC=CCS: O=P([O-])(O)OCC=CCS; 107.5